Calculated bond dissociation enthalpies of O=C1CC(=O)N(c2ccco2)C(=O)N1 (gas phase, 298.15 K, ±0.6 kcal/mol)

bond	radicals formed	bond dissociation enthalpy (kcal/mol)
C-N	O=C1CC(=O)NC(=O)[N]1 + [c]1ccco1	121.2
C-H	O=C1CC(=O)N(c2[c]cco2)C(=O)N1 + hydrogen atom, [H]	120.9
C-H	O=C1CC(=O)N(c2c[c]co2)C(=O)N1 + hydrogen atom, [H]	120.3
C-H	O=C1CC(=O)N(c2cc[c]o2)C(=O)N1 + hydrogen atom, [H]	120.3
N-H	O=C1CC(=O)N(c2ccco2)C(=O)[N]1 + hydrogen atom, [H]	119.4
C-H	O=C1[CH]C(=O)N(c2ccco2)C(=O)N1 + hydrogen atom, [H]	91.6